## Proton affinity by substituent (computed, gas phase, 298.15 K, from a machine-learned potential, ±0.5 kcal/mol)

substituent,molecule,product,proton affinity (kcal/mol)
nitro,O=[N+]([O-])c1ccnc(S)n1,O=[N+]([O-])c1cc[nH+]c(S)n1,201.1
carboxy,O=C(O)c1ccnc(S)n1,O=C(O)c1cc[nH+]c(S)n1,207.0
chloro,Sc1nccc(Cl)n1,Sc1nc(Cl)cc[nH+]1,210.7
bromo,Sc1nccc(Br)n1,Sc1nc(Br)cc[nH+]1,211.1
methoxycarbonyl,COC(=O)c1ccnc(S)n1,COC(=O)c1cc[nH+]c(S)n1,212.3
mercapto,Sc1ccnc(S)n1,Sc1cc[nH+]c(S)n1,217.0
isopropyl,CC(C)c1ccnc(S)n1,CC(C)c1cc[nH+]c(S)n1,218.9
aminomethyl,NCc1ccnc(S)n1,NCc1cc[nH+]c(S)n1,220.0